# Enthalpies of isomers, computed (isolated molecules, 298.15 K)

## C12H21NOS (±1 kJ/mol)

isomer: relative enthalpy (kJ/mol)
C1C[C@@H]2CSCC[C@H]2[C@H](NC2CC2)CO1: 0
C1C[C@@H]2CSCC[C@@H]2[C@@H](NC2CC2)CO1: 5
C1C[C@@H]2CSCC[C@@H]2[C@H](NC2CC2)CO1: 7
C1C[C@@H]2CSCC[C@H]2[C@@H](NC2CC2)CO1: 17

## C6H9ClO (±0.8 kJ/mol)

OC/C(=C/Cl)C1CC1: 0
OC/C(=C\Cl)C1CC1: 3

## C8H12BNO3S (±3 kJ/mol)

CN(CB(O)O)C(=O)Cc1cccs1: 0
CO/C(CB(O)O)=N/Cc1cccs1: 64

## C8H18N2O (±0.9 kJ/mol)

CN(C)[C@@H]1CCC[C@H](CO)N1: 0
CN(C)[C@@H]1CCC[C@@H](CO)N1: 9

## C7H9BrO (±0.8 kJ/mol)

O=C[C@@H](/C=C\Br)C1CC1: 0
O=C[C@@H](/C=C/Br)C1CC1: 5

## C12H7F3O2 (±3 kJ/mol)

O=C(O)c1ccc2cccc(C(F)(F)F)c2c1: 0
O=C(O)c1cccc2ccc(C(F)(F)F)cc12: 5
O=c1ccoc(-c2ccc(C(F)(F)F)cc2)c1: 154
O=Cc1ccc(-c2ccc(C(F)(F)F)cc2)o1: 156
C#CCC(=O)C(=O)c1ccc(C(F)(F)F)cc1: 303